Bond dissociation enthalpies, computed (isolated molecules, 298.15 K, some bonds left out, machine-learned potential, ±2 kJ/mol):

**CC(N)C(=O)OCCO**

bond: radicals formed | bond dissociation enthalpy (kJ/mol)
O-H: CC(N)C(=O)OCC[O] + hydrogen atom, [H] | 447.0
C-H: [CH2]C(N)C(=O)OCCO + hydrogen atom, [H] | 429.0
N-H: CC([NH])C(=O)OCCO + hydrogen atom, [H] | 425.0
C-H: CC(N)C(=O)O[CH]CO + hydrogen atom, [H] | 415.6
C-O: CC(N)[C]=O + [O]CCO | 415.0
C-O: [CH2]COC(=O)C(C)N + hydroxyl radical, [OH] | 400.2
C-H: CC(N)C(=O)OC[CH]O + hydrogen atom, [H] | 381.8
C-C: [CH2]OC(=O)C(C)N + [CH2]O | 365.5
C-C: C[CH]N + O=[C]OCCO | 362.2
C-N: C[CH]C(=O)OCCO + amino radical, [NH2] | 333.0
C-H: C[C](N)C(=O)OCCO + hydrogen atom, [H] | 326.3
C-C: methyl radical, [CH3] + N[CH]C(=O)OCCO | 297.6

**CC(N)C(=O)OCO**

O-H: CC(N)C(=O)OC[O] + hydrogen atom, [H] | 449.1
C-H: [CH2]C(N)C(=O)OCO + hydrogen atom, [H] | 428.8
N-H: CC([NH])C(=O)OCO + hydrogen atom, [H] | 424.3
C-O: [CH2]OC(=O)C(C)N + hydroxyl radical, [OH] | 421.3
C-O: CC(N)[C]=O + [O]CO | 411.5
C-H: CC(N)C(=O)O[CH]O + hydrogen atom, [H] | 410.6
C-C: C[CH]N + O=[C]OCO | 365.4
C-N: C[CH]C(=O)OCO + amino radical, [NH2] | 332.8
C-H: C[C](N)C(=O)OCO + hydrogen atom, [H] | 326.7
C-C: methyl radical, [CH3] + N[CH]C(=O)OCO | 294.7

**CC(N)C(=O)OCS**

C-H: [CH2]C(N)C(=O)OCS + hydrogen atom, [H] | 428.1
N-H: CC([NH])C(=O)OCS + hydrogen atom, [H] | 424.7
C-O: CC(N)[C]=O + [O]CS | 412.6
C-H: CC(N)C(=O)O[CH]S + hydrogen atom, [H] | 409.5
S-H: CC(N)C(=O)OC[S] + hydrogen atom, [H] | 367.3
C-C: C[CH]N + O=[C]OCS | 364.6
C-H: C[C](N)C(=O)OCS + hydrogen atom, [H] | 337.5
C-N: C[CH]C(=O)OCS + amino radical, [NH2] | 332.8
C-S: [CH2]OC(=O)C(C)N + sulfanyl radical, [SH] | 311.9
C-C: methyl radical, [CH3] + N[CH]C(=O)OCS | 295.4

**CC(N)C(=O)OCS(C)(=O)=O**

C-H: [CH2]S(=O)(=O)COC(=O)C(C)N + hydrogen atom, [H] | 436.8
C-H: [CH2]C(N)C(=O)OCS(C)(=O)=O + hydrogen atom, [H] | 428.8
N-H: CC([NH])C(=O)OCS(C)(=O)=O + hydrogen atom, [H] | 426.3
C-O: CC(N)[C]=O + CS(=O)(=O)C[O] | 415.5
C-H: CC(N)C(=O)O[CH]S(C)(=O)=O + hydrogen atom, [H] | 415.3
C-C: C[CH]N + CS(=O)(=O)CO[C]=O | 369.4
C-N: C[CH]C(=O)OCS(C)(=O)=O + amino radical, [NH2] | 333.6
C-H: C[C](N)C(=O)OCS(C)(=O)=O + hydrogen atom, [H] | 325.2
C-S: CC(N)C(=O)OC[S](=O)=O + methyl radical, [CH3] | 301.2
C-C: methyl radical, [CH3] + CS(=O)(=O)COC(=O)[CH]N | 293.5
C-S: [CH2]OC(=O)C(C)N + C[S](=O)=O | 281.9